# Computed enthalpies of isomers (isolated molecules, 298.15 K)

## C13H8F3NO (±0.3 kcal/mol)

| isomer | relative enthalpy (kcal/mol) |
| --- | --- |
| C=C/C=C(/C(=O)C(F)(F)F)c1ccc(C#N)cc1 | 0.0 |
| C=C/C=C(\C(=O)C(F)(F)F)c1ccc(C#N)cc1 | 2.7 |

## C12H17NO (±0.2 kcal/mol)

| isomer | relative enthalpy (kcal/mol) |
| --- | --- |
| O[C@@H]1CCC[C@H](Cc2ccccc2)N1 | 0.0 |
| O[C@@H]1CCC[C@@H](Cc2ccccc2)N1 | 1.9 |

## C12H10F3NO2 (±0.3 kcal/mol)

| isomer | relative enthalpy (kcal/mol) |
| --- | --- |
| O=C1N[C@@H]([C@@H]2CO2)[C@@H]1c1ccc(C(F)(F)F)cc1 | 0.0 |
| O=C1N[C@@H]([C@@H]2CO2)[C@H]1c1ccc(C(F)(F)F)cc1 | 0.1 |
| O=C1N[C@@H]([C@H]2CO2)[C@@H]1c1ccc(C(F)(F)F)cc1 | 0.3 |
| O=C1N[C@@H]([C@H]2CO2)[C@H]1c1ccc(C(F)(F)F)cc1 | 0.4 |

## C10H13N3O3S2 (±0.8 kcal/mol)

| isomer | relative enthalpy (kcal/mol) |
| --- | --- |
| NC(=O)[C@@H]1CSC[C@H]1NC(=O)c1sccc1NO | 0.0 |
| COC(=O)[C@@H]1CSCS[C@@H]1COc1ccnnn1 | 37.7 |

## C11H18S2 (±0.2 kcal/mol)

| isomer | relative enthalpy (kcal/mol) |
| --- | --- |
| C1CC[C@@H]2C[C@H]3SCSC[C@@]23CC1 | 0.0 |
| C1CC[C@@H]2C[C@@H]3SCSC[C@]23CC1 | 4.2 |
| C1CC[C@@H]2C[C@@H]3SCSC[C@@]23CC1 | 6.5 |
| C1CC[C@@H]2C[C@H]3SCSC[C@]23CC1 | 22.7 |

## C13H24FN (±0.2 kcal/mol)

| isomer | relative enthalpy (kcal/mol) |
| --- | --- |
| CN(C)[C@@H]1C[C@@H](F)[C@H]2CCCCCC[C@H]21 | 0.0 |
| CN(C)[C@@H]1C[C@@H](F)[C@@H]2CCCCCC[C@@H]21 | 0.6 |
| CN(C)[C@@H]1C[C@@H](F)[C@@H]2CCCCCC[C@H]21 | 1.1 |
| CN(C)[C@@H]1C[C@H](F)[C@@H]2CCCCCC[C@@H]21 | 1.2 |

## C7H14BO2P (±0.2 kcal/mol)

| isomer | relative enthalpy (kcal/mol) |
| --- | --- |
| CP(C)[C@@H]1C[C@H]1/C=C/B(O)O | 0.0 |
| CP(C)[C@@H]1C[C@@H]1/C=C/B(O)O | 1.0 |
| CP(C)[C@@H]1C[C@H]1/C=C\B(O)O | 1.4 |
| CP(C)[C@@H]1C[C@@H]1/C=C\B(O)O | 2.3 |

## C6H11N (±0.17 kcal/mol)

| isomer | relative enthalpy (kcal/mol) |
| --- | --- |
| C1C[C@@H]2CN[C@@H]2C1 | 0.0 |
| C1C[C@@H]2CN[C@H]2C1 | 24.8 |